Calculated geometry (isolated molecules, Å, at the energy minimum):

CC(C)c1cnc([C@](C)([C@@H]2CCCCN2)[N+](=O)[O-])[nH]1, C13H22N4O2:

Rotational constants (GHz): 0.465, 0.329, 0.255

41
C13H22N4O2
C -3.826 -1.427 0.067
C -2.952 -1.227 1.305
C -3.065 0.207 1.822
C -1.531 -1.598 1.035
C -0.714 -2.572 1.548
N 0.539 -2.514 0.983
C 0.477 -1.515 0.131
C 1.604 -1.035 -0.720
C 2.919 -1.679 -0.306
C 1.703 0.502 -0.785
C 1.831 1.101 0.613
C 1.870 2.624 0.553
C 0.654 3.152 -0.194
C 0.588 2.518 -1.571
N 0.518 1.057 -1.454
N 1.366 -1.511 -2.171
O 2.133 -1.068 -3.018
O 0.454 -2.282 -2.394
N -0.749 -0.931 0.126
H -3.760 -2.450 -0.298
H -3.510 -0.762 -0.738
H -4.869 -1.204 0.295
H -3.300 -1.905 2.088
H -4.102 0.452 2.051
H -2.717 0.916 1.068
H -2.467 0.349 2.721
H -0.961 -3.308 2.294
H 2.830 -2.761 -0.349
H 3.715 -1.341 -0.965
H 3.147 -1.412 0.722
H 2.612 0.739 -1.354
H 0.981 0.782 1.220
H 2.734 0.719 1.089
H 1.915 3.033 1.563
H 2.778 2.947 0.036
H 0.699 4.237 -0.292
H -0.256 2.906 0.359
H 1.472 2.826 -2.146
H -0.295 2.853 -2.114
H 0.483 0.685 -2.397
H -0.948 -0.104 -0.420

CC(C)c1cnc([C@H](CS)CC(F)F)c(B(O)O)c1, C12H18BF2NO2S:

Rotational constants (GHz): 0.374, 0.238, 0.208

37
C12H18BF2NO2S
C 1.766 -3.735 0.207
C 0.839 -2.993 1.168
C -0.481 -3.743 1.337
C 0.606 -1.572 0.720
C 0.965 -0.494 1.521
N 0.784 0.784 1.185
C 0.240 1.064 -0.004
C 0.039 2.539 -0.271
C 1.309 3.335 0.020
S 2.729 2.879 -1.010
C -1.090 3.088 0.611
C -2.372 2.317 0.476
F -3.369 2.943 1.157
F -2.761 2.261 -0.832
C -0.174 0.065 -0.906
B -0.839 0.318 -2.311
O -0.418 1.329 -3.112
O -1.812 -0.512 -2.794
C 0.022 -1.260 -0.504
H 1.313 -3.816 -0.782
H 1.959 -4.745 0.568
H 2.718 -3.219 0.099
H 1.329 -2.945 2.144
H -1.138 -3.232 2.039
H -1.003 -3.824 0.382
H -0.302 -4.753 1.704
H 1.424 -0.670 2.488
H -0.225 2.675 -1.315
H 1.584 3.238 1.068
H 1.134 4.389 -0.193
H 2.935 1.681 -0.451
H -1.298 4.127 0.349
H -0.791 3.049 1.659
H -2.314 1.292 0.841
H -0.917 1.359 -3.932
H -2.126 -1.151 -2.154
H -0.269 -2.066 -1.169

CC(C)c1cnc(COc2cnc3c(n2)NCC3)s1, C13H16N4OS:

Rotational constants (GHz): 0.567, 0.217, 0.175

35
C13H16N4OS
C 3.656 -1.868 -1.233
C 3.702 -0.742 -0.201
C 3.362 -1.269 1.191
C 2.810 0.397 -0.597
C 3.168 1.662 -0.957
N 2.144 2.518 -1.280
C 0.993 1.919 -1.173
C -0.290 2.623 -1.483
O -1.063 2.907 -0.313
C -1.865 1.927 0.145
C -2.636 2.209 1.276
N -3.457 1.292 1.805
C -3.479 0.123 1.195
C -2.704 -0.134 0.061
N -1.883 0.752 -0.483
N -2.930 -1.405 -0.415
C -3.572 -2.173 0.667
C -4.298 -1.098 1.502
S 1.093 0.264 -0.669
H 2.654 -2.296 -1.283
H 3.917 -1.503 -2.225
H 4.350 -2.663 -0.960
H 4.716 -0.335 -0.178
H 2.356 -1.693 1.203
H 3.400 -0.474 1.934
H 4.061 -2.052 1.482
H 4.186 2.019 -0.997
H -0.026 3.593 -1.891
H -0.892 2.060 -2.193
H -2.575 3.179 1.745
H -2.179 -1.838 -0.928
H -2.819 -2.676 1.280
H -4.247 -2.918 0.258
H -5.323 -0.962 1.152
H -4.329 -1.343 2.561

CC(C)c1cnc(Cc2c(C(F)(F)F)cncc2S(C)(=O)=O)cn1, C15H16F3N3O2S:

Rotational constants (GHz): 0.321, 0.157, 0.120

40
C15H16F3N3O2S
C 0.352 0.831 -4.915
C 1.180 0.094 -3.864
C 2.646 0.515 -3.932
C 0.624 0.350 -2.489
C 0.130 -0.676 -1.686
N -0.363 -0.465 -0.466
C -0.358 0.795 -0.029
C -0.921 1.063 1.342
C -0.429 0.089 2.390
C 0.911 0.058 2.812
C 1.975 0.957 2.232
F 1.570 2.229 2.116
F 3.071 0.973 2.993
F 2.357 0.554 1.014
C 1.315 -0.850 3.785
N 0.504 -1.723 4.379
C -0.768 -1.704 3.994
C -1.270 -0.837 3.022
S -3.014 -1.015 2.685
C -3.043 -1.874 1.147
O -3.596 0.282 2.497
O -3.542 -1.886 3.691
C 0.132 1.825 -0.830
N 0.615 1.614 -2.049
H 0.750 0.640 -5.911
H -0.690 0.512 -4.895
H 0.386 1.903 -4.728
H 1.110 -0.981 -4.050
H 2.736 1.578 -3.712
H 3.250 -0.035 -3.211
H 3.047 0.331 -4.928
H 0.134 -1.699 -2.041
H -0.664 2.075 1.647
H -2.006 1.024 1.297
H 2.347 -0.867 4.106
H -1.440 -2.399 4.476
H -4.090 -1.918 0.855
H -2.445 -1.334 0.416
H -2.643 -2.871 1.306
H 0.140 2.845 -0.467

CC(C)c1cnc(/N=N/[C@H]2C[C@@H]3NC[C@@H](Cl)[C@]3(CCO)CN2)cn1, C16H25ClN6O:

Rotational constants (GHz): 0.566, 0.079, 0.074

49
C16H25ClN6O
C -5.375 2.704 3.100
C -4.022 3.092 3.694
C -4.005 2.860 5.203
C -2.918 2.314 3.031
C -1.899 2.939 2.314
N -0.911 2.266 1.727
C -0.963 0.947 1.840
N 0.116 0.252 1.210
N -0.171 -0.916 0.903
C 0.963 -1.654 0.282
C 0.405 -2.324 -0.978
C 1.507 -2.659 -1.962
N 2.449 -3.655 -1.440
C 3.647 -3.431 -2.240
C 3.775 -1.912 -2.310
Cl 4.882 -1.419 -3.629
C 2.317 -1.387 -2.395
C 1.872 -0.955 -3.793
C 2.262 0.449 -4.248
O 1.412 1.463 -3.722
C 2.098 -0.286 -1.351
N 2.148 -0.896 -0.021
C -1.966 0.300 2.565
N -2.937 0.980 3.161
H -5.552 1.640 3.250
H -5.413 2.910 2.031
H -6.175 3.261 3.586
H -3.840 4.151 3.496
H -4.794 3.438 5.683
H -3.050 3.153 5.639
H -4.168 1.805 5.417
H -1.877 4.017 2.219
H 1.196 -2.413 1.037
H -0.156 -3.216 -0.706
H -0.294 -1.636 -1.457
H 1.056 -3.093 -2.859
H 2.675 -3.400 -0.484
H 3.493 -3.835 -3.243
H 4.520 -3.911 -1.805
H 4.232 -1.540 -1.397
H 2.251 -1.681 -4.516
H 0.778 -1.023 -3.838
H 3.264 0.705 -3.916
H 2.262 0.487 -5.341
H 0.548 1.366 -4.125
H 1.158 0.239 -1.543
H 2.889 0.462 -1.419
H 2.274 -0.181 0.684
H -1.963 -0.776 2.664